## Computed bond dissociation enthalpies (isolated molecules, 298.15 K, machine-learned potential, ±0.5 kcal/mol)

### COC(=O)c1ccc([N+](=O)[O-])nc1

bond	radicals formed	bond dissociation enthalpy (kcal/mol)
C-N	COC(=O)c1cc[c]nc1 + O=[N+][O-]	65.5
C-O	[CH3] + [O]C(=O)c1ccc([N+](=O)[O-])nc1	90.3
C-H	[CH2]OC(=O)c1ccc([N+](=O)[O-])nc1 + [H]	99.8
C-O	C[O] + O=[C]c1ccc([N+](=O)[O-])nc1	102.3
C-C	CO[C]=O + O=[N+]([O-])c1cc[c]cn1	107.7
C-H	COC(=O)c1[c]nc([N+](=O)[O-])cc1 + [H]	109.8
C-H	COC(=O)c1[c]cc([N+](=O)[O-])nc1 + [H]	114.5
C-H	COC(=O)c1c[c]c([N+](=O)[O-])nc1 + [H]	115.6

### COc1ccc(-c2ccccc2)nc1

bond	radicals formed	bond dissociation enthalpy (kcal/mol)
C-O	[CH3] + [O]c1ccc(-c2ccccc2)nc1	62.7
C-H	[CH2]Oc1ccc(-c2ccccc2)nc1 + [H]	97.9
C-O	C[O] + [c]1ccc(-c2ccccc2)nc1	101.8
C-H	COc1[c]nc(-c2ccccc2)cc1 + [H]	105.1
C-H	COc1c[c]c(-c2ccccc2)nc1 + [H]	111.2
C-H	COc1ccc(-c2[c]cccc2)nc1 + [H]	111.3
C-H	COc1[c]cc(-c2ccccc2)nc1 + [H]	112.1
C-H	COc1ccc(-c2c[c]ccc2)nc1 + [H]	112.5
C-H	COc1ccc(-c2cc[c]cc2)nc1 + [H]	112.9
C-C	COc1cc[c]nc1 + [c]1ccccc1	114.7

### COc1ccc(Br)cn1

bond	radicals formed	bond dissociation enthalpy (kcal/mol)
C-O	[CH3] + [O]c1ccc(Br)cn1	72.6
C-Br	COc1cc[c]cn1 + [Br]	82.8
C-H	[CH2]Oc1ccc(Br)cn1 + [H]	98.6
C-O	C[O] + Brc1cc[c]nc1	105.0
C-H	COc1ccc(Br)[c]n1 + [H]	109.2
C-H	COc1c[c]c(Br)cn1 + [H]	113.7
C-H	COc1[c]cc(Br)cn1 + [H]	114.6

### COc1ccc(C(C)=O)cn1

bond	radicals formed	bond dissociation enthalpy (kcal/mol)
C-O	[CH3] + CC(=O)c1ccc([O])nc1	75.3
C-C	COc1ccc([C]=O)cn1 + [CH3]	85.1
C-H	[CH2]C(=O)c1ccc(OC)nc1 + [H]	96.8
C-H	[CH2]Oc1ccc(C(C)=O)cn1 + [H]	98.7
C-C	COc1cc[c]cn1 + C[C]=O	100.5
C-O	C[O] + CC(=O)c1cc[c]nc1	105.9
C-H	COc1ccc(C(C)=O)[c]n1 + [H]	106.9
C-H	COc1c[c]c(C(C)=O)cn1 + [H]	112.4
C-H	COc1[c]cc(C(C)=O)cn1 + [H]	114.7

### COc1ccc(C(C)C)cn1

bond	radicals formed	bond dissociation enthalpy (kcal/mol)
C-O	[CH3] + CC(C)c1ccc([O])nc1	71.9
C-C	C[CH]c1ccc(OC)nc1 + [CH3]	77.0
C-H	COc1ccc([C](C)C)cn1 + [H]	87.4
C-H	[CH2]Oc1ccc(C(C)C)cn1 + [H]	98.2
C-H	[CH2]C(C)c1ccc(OC)nc1 + [H]	101.6
C-C	COc1cc[c]cn1 + C[CH]C	102.6
C-O	C[O] + CC(C)c1cc[c]nc1	104.2
C-H	COc1ccc(C(C)C)[c]n1 + [H]	107.5
C-H	COc1c[c]c(C(C)C)cn1 + [H]	111.6
C-H	COc1[c]cc(C(C)C)cn1 + [H]	114.2

### COc1ccc(C(C)C)nc1

bond	radicals formed	bond dissociation enthalpy (kcal/mol)
C-O	[CH3] + CC(C)c1ccc([O])cn1	64.2
C-C	C[CH]c1ccc(OC)cn1 + [CH3]	76.9
C-H	COc1ccc([C](C)C)nc1 + [H]	86.6
C-H	[CH2]Oc1ccc(C(C)C)nc1 + [H]	97.7
C-C	COc1cc[c]nc1 + C[CH]C	98.3
C-O	C[O] + CC(C)c1cc[c]cn1	101.3
C-H	[CH2]C(C)c1ccc(OC)cn1 + [H]	102.3
C-H	COc1[c]nc(C(C)C)cc1 + [H]	105.1
C-H	COc1[c]cc(C(C)C)nc1 + [H]	111.8
C-H	COc1c[c]c(C(C)C)nc1 + [H]	112.2